Computed positions (Å), molecules relaxed and distorted. Atoms in the order of the SMILES, hydrogens last

O[C@@H]1C=C[C@H](c2cccs2)C=C1

34.1 kJ/mol higher:
Positions:
O1 0.197 -3.304 -1.212
C2 -0.239 -2.774 0.045
C3 -1.432 -1.890 -0.141
C4 -1.471 -0.612 0.234
C5 -0.328 0.098 0.904
C6 0.065 1.329 0.128
C7 -0.004 2.637 0.519
C8 0.448 3.543 -0.483
C9 0.852 2.900 -1.616
S10 0.701 1.338 -1.484
C11 0.855 -0.802 1.117
C12 0.890 -2.081 0.742
H13 0.466 -2.554 -1.752
H14 -0.527 -3.663 0.610
H15 -2.281 -2.338 -0.641
H16 -2.355 -0.017 0.042
H17 -0.669 0.463 1.879
H18 -0.367 2.937 1.491
H19 0.472 4.614 -0.365
H20 1.239 3.331 -2.524
H21 1.720 -0.350 1.588
H22 1.782 -2.673 0.905

Relaxed:
Positions:
O1 0.197 -3.304 -1.212
C2 -0.239 -2.774 0.045
C3 -1.432 -1.890 -0.141
C4 -1.471 -0.612 0.234
C5 -0.328 0.098 0.904
C6 0.065 1.329 0.128
C7 -0.004 2.637 0.519
C8 0.448 3.543 -0.483
C9 0.852 2.900 -1.616
S10 0.688 1.202 -1.473
C11 0.855 -0.802 1.117
C12 0.890 -2.081 0.742
H13 0.466 -2.554 -1.752
H14 -0.527 -3.663 0.610
H15 -2.281 -2.338 -0.641
H16 -2.355 -0.017 0.042
H17 -0.669 0.463 1.879
H18 -0.367 2.937 1.491
H19 0.472 4.614 -0.365
H20 1.239 3.331 -2.524
H21 1.720 -0.350 1.588
H22 1.782 -2.673 0.905

COc1ccc([C@H]2O[C@H]2C(F)(F)F)cc1

18.4 kJ/mol higher:
Positions:
C1 2.666 1.452 2.850
O2 2.170 2.028 1.645
C3 1.440 1.199 0.861
C4 0.913 1.805 -0.330
C5 0.198 1.050 -1.218
C6 -0.036 -0.304 -0.964
C7 -0.742 -1.069 -2.015
O8 -1.105 -2.421 -1.689
C9 -2.155 -1.499 -1.885
C10 -3.053 -1.170 -0.724
F11 -4.084 -2.005 -0.641
F12 -3.614 0.064 -0.916
F13 -2.406 -1.154 0.421
C14 0.514 -0.894 0.178
C15 1.213 -0.156 1.113
H16 3.180 2.274 3.392
H17 3.384 0.679 2.643
H18 1.879 1.050 3.485
H19 1.134 2.841 -0.493
H20 -0.157 1.522 -2.086
H21 -0.409 -1.008 -3.018
H22 -2.740 -1.644 -2.797
H23 0.350 -1.955 0.317
H24 1.637 -0.654 1.965

Relaxed:
Positions:
C1 2.661 1.454 2.853
O2 2.143 2.029 1.669
C3 1.449 1.208 0.839
C4 0.935 1.806 -0.314
C5 0.215 1.052 -1.220
C6 -0.017 -0.307 -0.990
C7 -0.768 -1.097 -1.999
O8 -1.141 -2.439 -1.666
C9 -2.177 -1.503 -1.895
C10 -3.062 -1.155 -0.731
F11 -4.065 -2.038 -0.636
F12 -3.612 0.049 -0.928
F13 -2.434 -1.137 0.436
C14 0.503 -0.895 0.151
C15 1.237 -0.148 1.070
H16 3.162 2.257 3.381
H17 3.380 0.664 2.626
H18 1.862 1.050 3.477
H19 1.113 2.860 -0.475
H20 -0.178 1.523 -2.112
H21 -0.406 -0.999 -3.018
H22 -2.753 -1.652 -2.802
H23 0.327 -1.945 0.332
H24 1.628 -0.633 1.951

CN(C[N+](=O)[O-])C(=O)C[S@](C)=O

90.9 kJ/mol higher:
Positions:
C1 -2.024 -0.918 0.910
N2 -0.633 -0.532 0.287
C3 -0.198 -1.535 -0.619
N4 0.563 -2.641 0.073
O5 0.920 -2.433 1.192
O6 0.633 -3.713 -0.584
C7 0.083 0.426 0.876
O8 -0.479 1.152 1.727
C9 1.462 0.638 0.348
S10 1.534 1.637 -1.147
C11 0.324 2.960 -0.780
O12 0.934 0.773 -2.242
H13 -2.705 -1.314 0.174
H14 -1.863 -1.712 1.715
H15 -2.380 -0.056 1.393
H16 0.589 -1.096 -1.316
H17 -1.003 -2.026 -1.260
H18 1.918 1.302 1.085
H19 2.022 -0.199 0.143
H20 0.234 3.586 -1.649
H21 0.579 3.375 0.189
H22 -0.614 2.394 -0.681

Relaxed:
Positions:
C1 -1.989 -0.907 0.899
N2 -0.710 -0.572 0.287
C3 -0.171 -1.513 -0.616
N4 0.527 -2.670 0.098
O5 0.937 -2.475 1.230
O6 0.656 -3.695 -0.545
C7 0.036 0.418 0.875
O8 -0.420 1.128 1.752
C9 1.439 0.667 0.366
S10 1.528 1.616 -1.185
C11 0.319 2.872 -0.768
O12 0.925 0.780 -2.255
H13 -2.666 -1.261 0.126
H14 -1.865 -1.680 1.659
H15 -2.395 -0.019 1.367
H16 0.567 -1.080 -1.286
H17 -0.949 -1.985 -1.206
H18 1.948 1.264 1.120
H19 2.014 -0.238 0.184
H20 0.323 3.582 -1.592
H21 0.606 3.360 0.161
H22 -0.659 2.409 -0.671

SC/C=C/Cl

37.5 kJ/mol higher:
Positions:
S1 0.626 -1.338 -1.784
C2 0.940 -0.263 -0.344
C3 -0.250 -0.224 0.638
C4 -0.812 0.949 0.839
Cl5 -2.221 0.925 1.899
H6 -0.423 -0.640 -2.193
H7 1.806 -0.746 0.145
H8 1.308 0.737 -0.638
H9 -0.491 -1.187 1.009
H10 -0.549 1.837 0.482

Relaxed:
Positions:
S1 0.651 -1.318 -1.800
C2 0.971 -0.280 -0.339
C3 -0.191 -0.243 0.592
C4 -0.830 0.889 0.868
Cl5 -2.189 0.961 1.928
H6 -0.430 -0.648 -2.214
H7 1.833 -0.748 0.136
H8 1.261 0.719 -0.651
H9 -0.524 -1.177 1.025
H10 -0.552 1.847 0.455